Computed positions (Å), relaxed molecules. Atoms in the order of the SMILES, hydrogens last

{"atoms": ["C", "C", "O", "O", "C", "C", "N", "N", "C", "C", "H", "H", "H", "H", "H", "H", "H", "H", "H", "H", "H", "H"],
 "positions": [[3.529, -0.908, -1.665], [2.655, 0.025, -0.883], [3.003, 1.05, -0.359], [1.388, -0.439, -0.832], [0.485, 0.379, -0.092], [-0.853, -0.327, -0.042], [-1.079, -1.494, -0.511], [-1.869, 0.41, 0.528], [-3.123, -0.292, 0.727], [-1.56, 1.392, 1.549], [3.13, -1.028, -2.671], [3.532, -1.886, -1.191], [4.535, -0.51, -1.705], [0.394, 1.351, -0.575], [0.886, 0.539, 0.908], [-0.238, -1.844, -0.956], [-3.392, -0.813, -0.185], [-3.052, -1.033, 1.529], [-3.89, 0.438, 0.978], [-2.441, 2.008, 1.712], [-1.284, 0.93, 2.504], [-0.754, 2.049, 1.235]]}

Bonds of each atom but hydrogen, with their lengths:
C1: C2 1.499, H11 1.089, H12 1.087, H13 1.083
C2: C1 1.499, O3 1.203, O4 1.350
O3: C2 1.203
O4: C2 1.350, C5 1.426
C5: O4 1.426, C6 1.514, H14 1.089, H15 1.089
C6: C5 1.514, N7 1.278, N8 1.379
N7: C6 1.278, H16 1.014
N8: C6 1.379, C9 1.451, C10 1.450
C9: N8 1.451, H17 1.084, H18 1.094, H19 1.088
C10: N8 1.450, H20 1.087, H21 1.096, H22 1.086

Double bonds: C2=O3, C6=N7

SMILES: CC(=O)OCC(=N)N(C)C


{"atoms": ["C", "O", "C", "O", "C", "C", "C", "N", "C", "C", "H", "H", "H", "H", "H", "H", "H", "H", "H", "H", "H"],
 "positions": [[-3.138, -2.039, 0.296], [-2.428, -0.946, 0.885], [-1.525, -0.368, 0.073], [-1.32, -0.737, -1.058], [-0.821, 0.755, 0.758], [-0.471, 1.998, -0.044], [0.494, 1.168, 0.195], [1.784, 0.763, 0.144], [2.007, -0.671, 0.213], [2.609, 1.464, -0.824], [-3.686, -1.706, -0.581], [-2.446, -2.824, 0.002], [-3.817, -2.394, 1.062], [-1.025, 0.825, 1.823], [-0.891, 2.883, -0.474], [3.048, -0.856, 0.471], [1.778, -1.166, -0.735], [1.375, -1.093, 0.99], [2.38, 1.153, -1.849], [3.657, 1.258, -0.616], [2.436, 2.533, -0.733]]}

Bonds of each atom but hydrogen, with their lengths:
C1: O2 1.430, H11 1.086, H12 1.087, H13 1.083
O2: C1 1.430, C3 1.345
C3: O2 1.345, O4 1.207, C5 1.492
O4: C3 1.207
C5: C3 1.492, C6 1.520, C7 1.489, H14 1.087
C6: C5 1.520, C7 1.295, H15 1.070
C7: C5 1.489, C6 1.295, N8 1.353
N8: C7 1.353, C9 1.453, C10 1.452
C9: N8 1.453, H16 1.088, H17 1.094, H18 1.087
C10: N8 1.452, H19 1.095, H20 1.088, H21 1.087

Double bonds: C3=O4, C6=C7

SMILES: COC(=O)[C@@H]1C=C1N(C)C


{"atoms": ["C", "N", "C", "C", "C", "O", "C", "O", "O", "H", "H", "H", "H", "H", "H", "H", "H", "H", "H", "H"],
 "positions": [[0.686, -1.702, -0.644], [-0.295, -0.848, 0.02], [-1.605, -1.49, 0.004], [-0.355, 0.479, -0.6], [0.773, 1.375, -0.098], [0.748, 2.582, -0.807], [0.655, 1.652, 1.399], [0.796, 2.769, 1.831], [0.414, 0.598, 2.167], [0.414, -1.883, -1.691], [0.74, -2.657, -0.126], [1.671, -1.243, -0.616], [-2.318, -0.878, 0.551], [-1.974, -1.633, -1.02], [-1.536, -2.462, 0.486], [-0.301, 0.421, -1.694], [-1.305, 0.945, -0.339], [1.734, 0.868, -0.245], [0.86, 3.273, -0.139], [0.198, -0.163, 1.561]]}

Bonds of each atom but hydrogen, with their lengths:
C1: N2 1.460, H10 1.097, H11 1.088, H12 1.087
N2: C1 1.460, C3 1.459, C4 1.466
C3: N2 1.459, H13 1.087, H14 1.098, H15 1.087
C4: N2 1.466, C5 1.526, H16 1.097, H17 1.090
C5: C4 1.526, O6 1.400, C7 1.527, H18 1.096
O6: C5 1.400, H19 0.968
C7: C5 1.527, O8 1.206, O9 1.326
O8: C7 1.206
O9: C7 1.326, H20 0.997

Double bond: C7=O8

C5 [C@@H]: H18, O6, C7 clockwise seen from C4

SMILES: CN(C)C[C@@H](O)C(=O)O